# Heats of reaction, computed (gas phase, 298.15 K, ±0.03 eV)

| reaction | type | reaction enthalpy (eV) |
| --- | --- | --- |
| O=C(O)CC=NCCl + O (water) = O=C(O)CC=NCO + Cl (hydrogen chloride) | exchange of chlorine for hydroxyl | 0.060 |
| c1ncc2cnc3cnnnc3c2n1 + ClCl (chlorine) = Clc1ncc2cnc3cnnnc3c2n1 + Cl (hydrogen chloride) | chlorination of the aromatic ring | -1.255 |
| CS(=O)(=O)c1cccc(NC(=O)CCl)c1 + O (water) = CS(=O)(=O)c1cccc(N)c1 + O=C(O)CCl | hydrolysis of the C(=O)-N bond | 0.214 |
| CC(=O)OCOC(=O)C(O)S + ClCl (chlorine) = CC(=O)OCOC(=O)C(O)(S)Cl + Cl (hydrogen chloride) | chlorination of a saturated carbon | -1.104 |
| Clc1c[nH]c2cc(C3CC3)ccc12 + ClCl (chlorine) = Clc1c[nH]c2cc(C3CC3)cc(Cl)c12 + Cl (hydrogen chloride) | chlorination of the aromatic ring | -1.202 |
| CN(C)N1CCC(Br)C1 = CN(C)N1CC=CC1 + Br (hydrogen bromide) | loss of hydrogen bromide | 0.746 |
| NC(=O)CNC(=O)NCC=O + C#N (hydrogen cyanide) = N#CC(O)CNC(=O)NCC(N)=O | addition of hydrogen cyanide to the carbonyl group | -0.611 |
| CC(=O)C=C(C)O + [H][H] (hydrogen) = CC(=O)CC(C)O | hydrogenation of the C=C bond | -0.576 |